Calculated tautomers (gas phase, 298.15 K, ±1.4 kJ/mol)

tautomer A	tautomer B	ΔH (A to B) (kJ/mol)	ΔG (A to B) (kJ/mol)
N=C1CC=C(CO)S1	Nc1ccc(CO)s1	-34	-36
NC1=CCC(=S)S1	Nc1ccc(S)s1	-30	-32
N=C1CCC(=S)S1	Nc1ccc(S)s1	-9	-12
N=C1CC=C(S)S1	Nc1ccc(S)s1	-35	-34